## Reaction energies, computed (isolated molecules, 298.15 K, from a machine-learned potential, ±0.7 kcal/mol)

reaction: type, reaction enthalpy (kcal/mol), ΔG (kcal/mol)
- CC(=O)OC1CCN(CN)C1 + ClCl = CC(=O)OC1CCN(CN)C1Cl + Cl: chlorination of a saturated carbon, -35.4, -35.0
- CC(=O)OC1CCN(CN)C1 + ClCl = CC(=O)OC1CCN(C(N)Cl)C1 + Cl: chlorination of a saturated carbon, -38.3, -38.3
- CC(=O)OC1CCN(CN)C1 + O = CC(=O)O + NCN1CCC(O)C1: hydrolysis of the C(=O)-O bond, 3.0, 2.3
- CC(=O)OC1CCN(CN)C1 + C = CC + NCN1CCC(OC=O)C1: exchange of groups with methane, 10.1, 9.9
- CC(=O)OC1CCN(Cl)C1 + O = CC(=O)O + OC1CCN(Cl)C1: hydrolysis of the C(=O)-O bond, 3.1, 1.7
- CC(=O)OC1CCN(Cl)C1 + ClCl = CC(=O)OC1CN(Cl)CC1Cl + Cl: chlorination of a saturated carbon, -28.1, -27.5
- CC(=O)OC1CCN(Cl)C1 + C = CC + O=COC1CCN(Cl)C1: exchange of groups with methane, 10.2, 9.9
- CC(=O)OC1CCN(Cl)C1 + ClCl = CC(=O)OC1CCN(Cl)C1Cl + Cl: chlorination of a saturated carbon, -31.5, -30.7
- CC(=O)OC1CCN(N)C1 + C = CC + NN1CCC(OC=O)C1: exchange of groups with methane, 10.0, 9.7
- CC(=O)OC1CCN(N)C1 + ClCl = CC(=O)OC1CN(N)CC1Cl + Cl: chlorination of a saturated carbon, -28.9, -28.4
- CC(=O)OC1CCN(N)C1 + ClCl = CC(=O)OC1CCN(N)C1Cl + Cl: chlorination of a saturated carbon, -35.5, -35.0
- CC(=O)OC1CCN(N)C1 + O = CC(=O)O + NN1CCC(O)C1: hydrolysis of the C(=O)-O bond, 3.2, 1.9